Computed positions (Å), a relaxed molecule. Atoms in the order of the SMILES, hydrogens last

19
C9H8O2
C 2.572 0.714 -1.884
C 2.354 0.698 -0.565
C 1.096 0.342 0.105
C 1.037 0.385 1.501
C -0.128 0.058 2.186
C -1.263 -0.323 1.484
C -1.216 -0.370 0.090
C -2.394 -0.769 -0.719
O -2.416 -0.824 -1.923
O -3.471 -1.076 0.035
C -0.051 -0.042 -0.592
H 1.806 0.455 -2.600
H 3.538 0.992 -2.276
H 3.167 0.970 0.098
H 1.920 0.678 2.055
H -0.149 0.101 3.265
H -2.175 -0.579 2.000
H -4.165 -1.320 -0.590
H -0.063 -0.092 -1.671

Bonds of each atom but hydrogen, with their lengths:
C1: C2 1.337, H12 1.080, H13 1.079
C2: C1 1.337, C3 1.469, H14 1.084
C3: C2 1.469, C4 1.398, C11 1.396
C4: C3 1.398, C5 1.390, H15 1.083
C5: C4 1.390, C6 1.388, H16 1.080
C6: C5 1.388, C7 1.396, H17 1.079
C7: C6 1.396, C8 1.484, C11 1.389
C8: C7 1.484, O9 1.205, O10 1.350
O9: C8 1.205
O10: C8 1.350, H18 0.965
C11: C3 1.396, C7 1.389, H19 1.080

Double bonds: C1=C2, C8=O9
Aromatic bonds: C3:C4, C3:C11, C4:C5, C5:C6, C6:C7, C7:C11

SMILES: C=Cc1cccc(C(=O)O)c1